A relaxed molecule, calculated positions (Å). Atoms in the order of the SMILES, hydrogens last

**CN(C)CNC(=O)[C@H](N)CN**

atom,x (Å),y (Å),z (Å)
C1,-1.94,-1.51,-0.15
N2,-1.51,-1.70,1.22
C3,-2.11,-0.71,2.09
C4,-0.07,-1.74,1.34
N5,0.63,-0.52,0.96
C6,1.18,-0.35,-0.26
O7,1.21,-1.20,-1.13
C8,1.81,1.03,-0.48
N9,1.24,2.01,0.44
C10,1.68,1.41,-1.95
N11,0.26,1.50,-2.28
H12,-1.48,-2.26,-0.79
H13,-1.69,-0.52,-0.55
H14,-3.03,-1.63,-0.20
H15,-1.86,0.33,1.80
H16,-1.77,-0.87,3.12
H17,-3.19,-0.81,2.07
H18,0.31,-2.53,0.70
H19,0.18,-1.96,2.38
H20,0.62,0.30,1.54
H21,2.87,0.91,-0.23
H22,1.87,2.80,0.54
H23,0.39,2.36,0.01
H24,2.22,0.68,-2.56
H25,2.14,2.39,-2.09
H26,-0.10,0.57,-2.43
H27,0.13,2.02,-3.14

Double bond: C6=O7

Angles: C1–N2–C3 111°, C1–N2–C4 112°, C3–N2–C4 112°, N2–C4–N5 116°, C4–N5–C6 122°, N5–C6–O7 125°, N5–C6–C8 114°, O7–C6–C8 121°, C6–C8–N9 111°, C6–C8–C10 109°, N9–C8–C10 114°, C8–C10–N11 108°